Bond strengths (computed, gas phase, 298.15 K, from a machine-learned potential, ±2 kJ/mol)

**N#CC1SCC1O**

| bond | radicals formed | bond dissociation enthalpy (kJ/mol) |
| --- | --- | --- |
| C-C | [C]#N + OC1[CH]SC1 | 468 |
| C-O | N#CC1[CH]CS1 + hydroxyl radical, [OH] | 415 |
| C-H | N#C[C]1SCC1O + hydrogen atom, [H] | 363 |
| C-H | N#CC1S[CH]C1O + hydrogen atom, [H] | 398 |
| C-H | N#CC1SC[C]1O + hydrogen atom, [H] | 409 |
| O-H | N#CC1SCC1[O] + hydrogen atom, [H] | 447 |

**N#CCC1CCCCN1**

| bond | radicals formed | bond dissociation enthalpy (kJ/mol) |
| --- | --- | --- |
| C-C | [C]#N + [CH2]C1CCCCN1 | 513 |
| C-C | [CH2]C#N + [CH]1CCCCN1 | 327 |
| C-H | N#C[CH]C1CCCCN1 + hydrogen atom, [H] | 395 |
| C-H | N#CC[C]1CCCCN1 + hydrogen atom, [H] | 383 |
| C-H | N#CCC1[CH]CCCN1 + hydrogen atom, [H] | 422 |
| C-H | N#CCC1C[CH]CCN1 + hydrogen atom, [H] | 415 |
| C-H | N#CCC1CC[CH]CN1 + hydrogen atom, [H] | 421 |
| C-H | N#CCC1CCC[CH]N1 + hydrogen atom, [H] | 387 |
| N-H | N#CCC1CCCC[N]1 + hydrogen atom, [H] | 404 |

**N#CCNc1nnns1**

| bond | radicals formed | bond dissociation enthalpy (kJ/mol) |
| --- | --- | --- |
| C-C | [C]#N + [CH2]Nc1nnns1 | 448 |
| C-N | [CH2]C#N + [NH]c1nnns1 | 286 |
| C-N | N#CC[NH] + [c]1nnns1 | 447 |
| C-H | N#C[CH]Nc1nnns1 + hydrogen atom, [H] | 355 |
| N-H | N#CC[N]c1nnns1 + hydrogen atom, [H] | 397 |

**N#CCc1cccnn1**

| bond | radicals formed | bond dissociation enthalpy (kJ/mol) |
| --- | --- | --- |
| C-C | [C]#N + [CH2]c1cccnn1 | 457 |
| C-C | [CH2]C#N + [c]1cccnn1 | 390 |
| C-H | N#C[CH]c1cccnn1 + hydrogen atom, [H] | 357 |
| C-H | N#CCc1[c]ccnn1 + hydrogen atom, [H] | 471 |
| C-H | N#CCc1c[c]cnn1 + hydrogen atom, [H] | 468 |
| C-H | N#CCc1cc[c]nn1 + hydrogen atom, [H] | 459 |

**N#CCc1ncns1**

| bond | radicals formed | bond dissociation enthalpy (kJ/mol) |
| --- | --- | --- |
| C-C | [C]#N + [CH2]c1ncns1 | 442 |
| C-C | [CH2]C#N + [c]1ncns1 | 398 |
| C-H | N#C[CH]c1ncns1 + hydrogen atom, [H] | 353 |
| C-H | N#CCc1n[c]ns1 + hydrogen atom, [H] | 477 |

**N#CCc1nnns1**

| bond | radicals formed | bond dissociation enthalpy (kJ/mol) |
| --- | --- | --- |
| C-C | [C]#N + [CH2]c1nnns1 | 443 |
| C-C | [CH2]C#N + [c]1nnns1 | 405 |
| C-H | N#C[CH]c1nnns1 + hydrogen atom, [H] | 358 |

**N#CN1CCCNCC1**

| bond | radicals formed | bond dissociation enthalpy (kJ/mol) |
| --- | --- | --- |
| C-N | [C]#N + C1C[N]CCNC1 | 469 |
| C-H | N#CN1[CH]CCNCC1 + hydrogen atom, [H] | 394 |
| C-H | N#CN1C[CH]CNCC1 + hydrogen atom, [H] | 409 |
| C-H | N#CN1CC[CH]NCC1 + hydrogen atom, [H] | 393 |
| N-H | N#CN1CCC[N]CC1 + hydrogen atom, [H] | 400 |
| C-H | N#CN1C[CH]NCCC1 + hydrogen atom, [H] | 378 |
| C-H | N#CN1[CH]CNCCC1 + hydrogen atom, [H] | 395 |

**N#CN1CCCOC1**

| bond | radicals formed | bond dissociation enthalpy (kJ/mol) |
| --- | --- | --- |
| C-N | [C]#N + C1C[N]COC1 | 468 |
| C-H | N#CN1[CH]CCOC1 + hydrogen atom, [H] | 402 |
| C-H | N#CN1C[CH]COC1 + hydrogen atom, [H] | 426 |
| C-H | N#CN1CC[CH]OC1 + hydrogen atom, [H] | 405 |
| C-H | N#CN1[CH]OCCC1 + hydrogen atom, [H] | 400 |